Geometry of COc1ccccc1C(=O)N[C@@H]1CCN(C(C)C)[C@H](N(C)C)N1, C17H28N4O2 (computed, gas phase, Å, at the energy minimum):

51
C17H28N4O2
O 2.71 1.36 -1.76
C -1.59 2.24 -0.31
C 6.61 -0.69 0.53
C -3.89 1.51 -0.31
C -2.74 -2.29 -1.31
C 5.51 -1.04 1.31
H 2.33 -1.85 3.28
H -3.70 -2.26 1.22
H -1.78 -2.83 -1.20
C 2.73 0.63 -0.78
H 3.74 -2.70 2.62
H -5.88 1.33 0.48
H -2.07 0.06 -1.77
H -0.12 1.78 1.18
C 3.32 -1.72 2.85
C 0.29 0.68 -0.60
C -0.17 1.94 0.10
N -0.65 -0.37 -0.26
H -3.59 1.80 -2.46
H 3.96 -1.20 3.56
H 7.59 -1.01 0.83
H -1.92 -2.25 1.20
H -5.01 -0.20 0.40
N -2.90 -1.20 -0.38
N -2.49 1.13 -0.00
C -4.90 0.86 0.62
H -2.82 -1.93 -2.33
C 5.16 0.46 -0.99
H -2.81 -0.79 1.66
H 5.66 -1.63 2.20
N 1.59 0.23 -0.16
C -2.82 -1.65 1.00
H -1.61 2.48 -1.39
H -4.60 0.98 1.65
H -1.96 3.12 0.21
H 0.49 2.77 -0.17
H -0.37 -1.22 -0.74
H -4.40 0.29 -2.03
C 4.04 0.12 -0.23
H -3.53 -3.02 -1.14
H -3.92 2.58 -0.09
C -2.03 -0.08 -0.67
C 4.23 -0.64 0.93
O 3.13 -0.96 1.68
C 6.44 0.06 -0.63
H 0.36 0.87 -1.67
H 7.29 0.33 -1.23
C -4.30 1.34 -1.77
H -5.27 1.82 -1.94
H 1.66 -0.28 0.70
H 4.99 1.05 -1.88

Rotational constants (GHz): 0.575, 0.114, 0.106